# Heats of reaction (calculated, gas phase, 298.15 K, machine-learned potential, ±3 kJ/mol)

reaction: type, ΔH (kJ/mol), ΔG (kJ/mol), log10 K
O=S(=O)(NCBr)c1cccc(S)c1 + ammonia (N) ⇌ NCNS(=O)(=O)c1cccc(S)c1 + hydrogen bromide (Br): exchange of bromine for amino, 14, 13, -2.3
O=S(=O)(NCBr)c1ccccc1 + chlorine (ClCl) ⇌ O=S(=O)(NCBr)c1ccc(Cl)cc1 + hydrogen chloride (Cl): chlorination of the aromatic ring, -121, -118, 20.6